Enthalpies of homolysis (calculated, gas phase, 298.15 K, machine-learned potential, ±2 kJ/mol)

C=CCOC(=O)C(N)OC:

bond: radicals formed | enthalpy of homolysis (kJ/mol)
C-C: [CH]=C (vinyl radical) + [CH2]OC(=O)C(N)OC | 417.4
C-O: [CH2]C=C (allyl radical) + COC(N)C([O])=O | 313.0
C-O: C=CC[O] + COC(N)[C]=O | 414.8
C-C: C=CCO[C]=O + CO[CH]N | 359.4
C-N: C=CCOC(=O)[CH]OC + [NH2] (amino radical) | 332.8
C-O: C=CCOC(=O)[CH]N + C[O] (methoxy radical) | 289.1
C-O: C=CCOC(=O)C(N)[O] + [CH3] (methyl radical) | 355.1
C-H: [CH]=CCOC(=O)C(N)OC + [H] (hydrogen atom) | 466.9
C-H: C=[C]COC(=O)C(N)OC + [H] (hydrogen atom) | 458.9
C-H: C=C[CH]OC(=O)C(N)OC + [H] (hydrogen atom) | 349.7
C-H: C=CCOC(=O)[C](N)OC + [H] (hydrogen atom) | 343.1
N-H: C=CCOC(=O)C([NH])OC + [H] (hydrogen atom) | 433.4
C-H: [CH2]OC(N)C(=O)OCC=C + [H] (hydrogen atom) | 403.4

C=Cc1ccc(C(F)(F)F)cn1:

C-C: [CH]=C (vinyl radical) + FC(F)(F)c1cc[c]nc1 | 473.8
C-C: C=Cc1cc[c]cn1 + F[C](F)F | 461.9
C-F: C=Cc1ccc([C](F)F)cn1 + [F] (fluorine atom) | 491.8
C-H: [CH]=Cc1ccc(C(F)(F)F)cn1 + [H] (hydrogen atom) | 466.5
C-H: C=[C]c1ccc(C(F)(F)F)cn1 + [H] (hydrogen atom) | 444.0
C-H: C=Cc1[c]cc(C(F)(F)F)cn1 + [H] (hydrogen atom) | 475.2
C-H: C=Cc1c[c]c(C(F)(F)F)cn1 + [H] (hydrogen atom) | 475.5
C-H: C=Cc1ccc(C(F)(F)F)[c]n1 + [H] (hydrogen atom) | 449.6

C=CC(=C)c1ccc(OC)cc1:

C-C: [CH]=C (vinyl radical) + C=[C]c1ccc(OC)cc1 | 443.5
C-C: C=[C]C=C + COc1cc[c]cc1 | 441.1
C-O: C=CC(=C)c1cc[c]cc1 + C[O] (methoxy radical) | 425.7
C-O: C=CC(=C)c1ccc([O])cc1 + [CH3] (methyl radical) | 264.8
C-H: [CH]=CC(=C)c1ccc(OC)cc1 + [H] (hydrogen atom) | 465.0
C-H: C=[C]C(=C)c1ccc(OC)cc1 + [H] (hydrogen atom) | 420.9
C-H: [CH]=C(C=C)c1ccc(OC)cc1 + [H] (hydrogen atom) | 468.9
C-H: C=CC(=C)c1[c]cc(OC)cc1 + [H] (hydrogen atom) | 472.2
C-H: C=CC(=C)c1c[c]c(OC)cc1 + [H] (hydrogen atom) | 470.5
C-H: [CH2]Oc1ccc(C(=C)C=C)cc1 + [H] (hydrogen atom) | 405.3

COc1ccc(-c2ccccc2)nn1:

C-O: [CH3] (methyl radical) + [O]c1ccc(-c2ccccc2)nn1 | 304.9
C-O: C[O] (methoxy radical) + [c]1ccc(-c2ccccc2)nn1 | 441.4
C-C: COc1cc[c]nn1 + [c]1ccccc1 (phenyl radical) | 484.5
C-H: [CH2]Oc1ccc(-c2ccccc2)nn1 + [H] (hydrogen atom) | 414.3
C-H: COc1[c]cc(-c2ccccc2)nn1 + [H] (hydrogen atom) | 471.4
C-H: COc1c[c]c(-c2ccccc2)nn1 + [H] (hydrogen atom) | 461.2
C-H: COc1ccc(-c2[c]cccc2)nn1 + [H] (hydrogen atom) | 465.8
C-H: COc1ccc(-c2c[c]ccc2)nn1 + [H] (hydrogen atom) | 471.4
C-H: COc1ccc(-c2cc[c]cc2)nn1 + [H] (hydrogen atom) | 472.4

C1CNC2CNCC2C1:

C-H: [CH]1CNC2CNCC2C1 + [H] (hydrogen atom) | 415.3
C-H: [CH]1CCC2CNCC2N1 + [H] (hydrogen atom) | 390.6
N-H: C1C[N]C2CNCC2C1 + [H] (hydrogen atom) | 400.8
C-H: C1CN[C]2CNCC2C1 + [H] (hydrogen atom) | 383.0
C-H: [CH]1NCC2CCCNC12 + [H] (hydrogen atom) | 381.5
N-H: C1CNC2C[N]CC2C1 + [H] (hydrogen atom) | 381.3
C-H: [CH]1NCC2NCCCC12 + [H] (hydrogen atom) | 376.5
C-H: C1CNC2CNC[C]2C1 + [H] (hydrogen atom) | 401.3
C-H: [CH]1CCNC2CNCC12 + [H] (hydrogen atom) | 406.6

C#CCC(O)CCl:

C-C: [C]#C + [CH2]C(O)CCl | 527.5
C-C: C#C[CH2] + O[CH]CCl | 315.3
C-O: C#CC[CH]CCl + [OH] (hydroxyl radical) | 403.6
C-C: C#CC[CH]O + [CH2]Cl | 363.2
C-Cl: C#CCC([CH2])O + [Cl] (chlorine atom) | 359.3
C-H: [C]#CCC(O)CCl + [H] (hydrogen atom) | 558.5
C-H: C#C[CH]C(O)CCl + [H] (hydrogen atom) | 378.1
C-H: C#CC[C](O)CCl + [H] (hydrogen atom) | 393.9
O-H: C#CCC([O])CCl + [H] (hydrogen atom) | 456.4
C-H: C#CCC(O)[CH]Cl + [H] (hydrogen atom) | 417.7